# Calculated tautomeric equilibria (gas phase, 298.15 K, machine-learned potential, ±1.8 kJ/mol)

tautomer A,tautomer B,ΔH (A to B) (kJ/mol),ΔG (A to B) (kJ/mol),B at equilibrium (%)
CC(C)COC(O)=CCN,CC(C)COC(=O)CCN,-94.3,-97.5,>99
CC(C)COC(O)=CCc1ccccc1,CC(C)COC(=O)CCc1ccccc1,-112.3,-109.3,>99
CC(C)COC(O)=CCl,CC(C)COC(=O)CCl,-94.0,-95.7,>99
CC(C)COC(O)C=N,CC(C)COC(=O)CN,-91.4,-94.3,>99
CC(C)COC(O)=CN,CC(C)COC(=O)CN,-101.0,-103.6,>99
CC(C)COC(O)=COP(=O)(O)O,CC(C)COC(=O)COP(=O)(O)O,-127.8,-119.3,>99
CC(C)COC(O)=CO[N+](=O)[O-],CC(C)COC(=O)CO[N+](=O)[O-],-106.9,-103.6,>99
CC(C)COC(O)=CS,CC(C)COC(=O)CS,-89.7,-91.1,>99
CC(C)COC(O)C=S,CC(C)COC(=O)CS,-116.2,-117.2,>99
CC(C)COC(O)=CS(C)(=O)=O,CC(C)COC(=O)CS(C)(=O)=O,-66.1,-67.1,>99